# Isomers (calculated, isolated molecules, 298.15 K)

## C11H9NO2 (±0.2 kcal/mol)

isomer: enthalpy above the lowest of these (kcal/mol)
- N#C/C=C\C(=O)OCc1ccccc1: 2.0
- N#C/C=C/C(=O)OCc1ccccc1: 0.0

## C5H4F5NO3 (±0.6 kcal/mol)

- C[C@]1([N+](=O)[O-])[C@H](F)[C@@]1(F)OC(F)(F)F: 53.4
- O=C(COC(F)(F)F)O/N=C/C(F)F: 0.0

## C9H20N2O (±0.2 kcal/mol)

- CCO[C@H]1NC[C@@H](CN)C[C@@H]1C: 1.5
- CCO[C@H]1NC[C@H](CN)C[C@H]1C: 1.2
- CCO[C@H]1NC[C@H](CN)C[C@@H]1C: 0.5
- CCO[C@H]1NC[C@@H](CN)C[C@H]1C: 0.0

## C11H14BNO3 (±0.3 kcal/mol)

- C=C[C@H](OC/C=C/B(O)O)c1ccncc1: 0.3
- C=C[C@H](OC/C=C\B(O)O)c1ccncc1: 0.0

## C12H12Cl2O (±0.2 kcal/mol)

- C=C(CO/C=C/CCl)c1ccc(Cl)cc1: 0.3
- C=C(CO/C=C\CCl)c1ccc(Cl)cc1: 0.0

## C11H15F3N4O3S2 (±0.3 kcal/mol)

- CN(C)c1sc(S[C@@H]2C[C@H](C(F)(F)F)[C@H]([N+](=O)[O-])C2)nc1NO: 5.0
- CN(C)c1sc(S[C@H]2C[C@H](C(F)(F)F)[C@H]([N+](=O)[O-])C2)nc1NO: 4.2
- CN(C)c1sc(S[C@H]2C[C@H]([N+](=O)[O-])[C@@H](C(F)(F)F)C2)nc1NO: 1.1
- CN(C)c1sc(S[C@H]2C[C@@H]([N+](=O)[O-])[C@H](C(F)(F)F)C2)nc1NO: 0.0